## Conformers (calculated, gas phase, atoms numbered as in the SMILES, hydrogens last, ±0.1 kcal/mol)

### C=C[C@@H]1CC[C@H](S(N)(=O)=O)S[C@@H]1[Si](C)(C)CNN

conformer: shape, relative energy (kcal/mol)
1: C1-C2-C3-C4 -106°; C5-C6-S7-N8 178°; C6-S7-N8-H28 -68°; S11-C12-Si13-C14 -48°; C12-Si13-C16-N17 -55°; C2 on C3 axial; S7 on C6 equatorial; Si13 on C12 equatorial, 0.00
2: C1-C2-C3-C4 -104°; C5-C6-S7-N8 175°; C6-S7-N8-H28 109°; S11-C12-Si13-C14 180°; C12-Si13-C16-N17 36°; C2 on C3 axial; S7 on C6 equatorial; Si13 on C12 equatorial, 1.17
3: C1-C2-C3-C4 -105°; C5-C6-S7-N8 64°; C6-S7-N8-H28 116°; S11-C12-Si13-C14 -175°; C12-Si13-C16-N17 82°; C2 on C3 axial; S7 on C6 equatorial; Si13 on C12 equatorial, 2.09
4: C1-C2-C3-C4 -105°; C5-C6-S7-N8 -60°; C6-S7-N8-H28 122°; S11-C12-Si13-C14 -39°; C12-Si13-C16-N17 -52°; C2 on C3 axial; S7 on C6 equatorial; Si13 on C12 equatorial, 2.14
5: C1-C2-C3-C4 -107°; C5-C6-S7-N8 66°; C6-S7-N8-H28 115°; S11-C12-Si13-C14 -165°; C12-Si13-C16-N17 40°; C2 on C3 axial; S7 on C6 equatorial; Si13 on C12 equatorial, 2.24

### C=Cc1c(COC(F)F)c(Cl)c(C#N)c2ccc(C(=O)O)cc12

1: C1-C2-C3-C4 126°; C3-C4-C5-O6 89°; C4-C5-O6-C7 -173°; C5-O6-C7-F8 -55°; C17-C18-C19-O20 -180°, 0.00
2: C1-C2-C3-C4 120°; C3-C4-C5-O6 114°; C4-C5-O6-C7 -89°; C5-O6-C7-F8 60°; C17-C18-C19-O20 -1°, 0.41
3: C1-C2-C3-C4 -121°; C3-C4-C5-O6 -114°; C4-C5-O6-C7 88°; C5-O6-C7-F8 -61°; C17-C18-C19-O20 179°, 0.48
4: C1-C2-C3-C4 -53°; C3-C4-C5-O6 97°; C4-C5-O6-C7 162°; C5-O6-C7-F8 -175°; C17-C18-C19-O20 -1°, 0.58
5: C1-C2-C3-C4 126°; C3-C4-C5-O6 68°; C4-C5-O6-C7 87°; C5-O6-C7-F8 59°; C17-C18-C19-O20 0°, 0.75